Computed conformers (gas phase, atoms numbered as in the SMILES, hydrogens last, ±0.004 eV)

**CN(CNO)[C@@]1(C)[C@H](CO)CC[C@@H]1/C=N\O**

conformer: shape | energy above the lowest (eV)
1: C1-N2-C3-N4 -103°; N2-C3-N4-O5 58°; C3-N4-O5-H23 131°; C1-N2-C6-C7 44°; C6-C8-C9-O10 61°; hydrogen bond O10-H···N2 2.02 Å | 0.000
2: C1-N2-C3-N4 -83°; N2-C3-N4-O5 -46°; C3-N4-O5-H23 39°; C1-N2-C6-C7 44°; C6-C8-C9-O10 64°; hydrogen bond O5-H···N2 2.04 Å; hydrogen bond O5-H···O10 2.24 Å; hydrogen bond O10-H···O5 2.27 Å | 0.115
3: C1-N2-C3-N4 124°; N2-C3-N4-O5 -48°; C3-N4-O5-H23 43°; C1-N2-C6-C7 -178°; C6-C8-C9-O10 -76°; hydrogen bond O5-H···N2 2.10 Å | 0.219
4: C1-N2-C3-N4 -77°; N2-C3-N4-O5 82°; C3-N4-O5-H23 -136°; C1-N2-C6-C7 172°; C6-C8-C9-O10 59°; hydrogen bond O10-H···N2 2.13 Å | 0.227
5: C1-N2-C3-N4 -119°; N2-C3-N4-O5 46°; C3-N4-O5-H23 -45°; C1-N2-C6-C7 -174°; C6-C8-C9-O10 -66°; hydrogen bond O5-H···N2 2.11 Å | 0.260

**COC(=O)CN(C)[C@@]1(F)C[C@H]1N(C)C**

1: C1-O2-C3-O4 4°; O2-C3-C5-N6 104°; C3-C5-N6-C7 73°; C5-N6-C8-F9 74°; C10-C11-N12-C13 -63° | 0.000
2: C1-O2-C3-O4 1°; O2-C3-C5-N6 -170°; C3-C5-N6-C7 -79°; C5-N6-C8-F9 59°; C10-C11-N12-C13 -72° | 0.003
3: C1-O2-C3-O4 -2°; O2-C3-C5-N6 -167°; C3-C5-N6-C7 -70°; C5-N6-C8-F9 130°; C10-C11-N12-C13 175° | 0.010
4: C1-O2-C3-O4 1°; O2-C3-C5-N6 -170°; C3-C5-N6-C7 75°; C5-N6-C8-F9 -65°; C10-C11-N12-C13 -105° | 0.020
5: C1-O2-C3-O4 2°; O2-C3-C5-N6 87°; C3-C5-N6-C7 79°; C5-N6-C8-F9 -68°; C10-C11-N12-C13 173° | 0.049

**NC(=O)/C(=N\O)[C@@]12CCC[C@@H]1CCS2**

1: H15-N1-C2-O3 10°; N1-C2-C4-N5 75°; C4-N5-O6-H17 176°; C2-C4-C7-C8 -162° | 0.000
2: H15-N1-C2-O3 11°; N1-C2-C4-N5 70°; C4-N5-O6-H17 176°; C2-C4-C7-C8 -163° | 0.000
3: H15-N1-C2-O3 9°; N1-C2-C4-N5 58°; C4-N5-O6-H17 177°; C2-C4-C7-C8 180° | 0.027
4: H15-N1-C2-O3 0°; N1-C2-C4-N5 101°; C4-N5-O6-H17 179°; C2-C4-C7-C8 -155° | 0.058
5: H15-N1-C2-O3 -158°; N1-C2-C4-N5 -58°; C4-N5-O6-H17 -178°; C2-C4-C7-C8 -43°; hydrogen bond N1-H···O6 2.23 Å | 0.090

**NCNC(=O)CN**

1: H8-N1-C2-N3 -61°; N1-C2-N3-C4 68°; C2-N3-C4-O5 3°; N3-C4-C6-N7 -12°; C4-C6-N7-H15 -86° | 0.000
2: H8-N1-C2-N3 171°; N1-C2-N3-C4 73°; C2-N3-C4-O5 8°; N3-C4-C6-N7 -8°; C4-C6-N7-H15 156° | 0.064
3: H8-N1-C2-N3 -58°; N1-C2-N3-C4 -68°; C2-N3-C4-O5 -4°; N3-C4-C6-N7 165°; C4-C6-N7-H15 -66° | 0.086
4: H8-N1-C2-N3 -62°; N1-C2-N3-C4 -172°; C2-N3-C4-O5 -1°; N3-C4-C6-N7 15°; C4-C6-N7-H15 -155° | 0.125
5: H8-N1-C2-N3 75°; N1-C2-N3-C4 -73°; C2-N3-C4-O5 -10°; N3-C4-C6-N7 170°; C4-C6-N7-H15 50° | 0.134

**c1nnoc1NC[C@@H]1CCN[C@@H]2CCCCO[C@@H]12**

1: O4-C5-N6-C7 24°; C5-N6-C7-C8 71°; N6-C7-C8-C9 -170°; C7 on C8 equatorial; C13 on C12 equatorial; O17 on C18 equatorial; hydrogen bond N6-H···O17 2.18 Å | 0.000
2: O4-C5-N6-C7 -160°; C5-N6-C7-C8 73°; N6-C7-C8-C9 -166°; C7 on C8 equatorial; C13 on C12 equatorial; O17 on C18 equatorial; hydrogen bond N6-H···O17 2.16 Å | 0.136
3: O4-C5-N6-C7 26°; C5-N6-C7-C8 71°; N6-C7-C8-C9 -166°; C7 on C8 equatorial; C13 on C12 equatorial; O17 on C18 equatorial; hydrogen bond N6-H···O17 2.18 Å | 0.148
4: O4-C5-N6-C7 166°; C5-N6-C7-C8 -71°; N6-C7-C8-C9 -66°; C7 on C8 equatorial; C13 on C12 equatorial; O17 on C18 equatorial | 0.200

**c1nnoc1NC[C@@H]1CCN[C@@H]2CCCCO[C@H]12**

1: O4-C5-N6-C7 -166°; C5-N6-C7-C8 177°; N6-C7-C8-C9 58°; C7 on C8 equatorial; C13 on C12 equatorial; O17 on C18 axial; hydrogen bond N6-H···O17 2.03 Å | 0.000
2: O4-C5-N6-C7 -164°; C5-N6-C7-C8 66°; N6-C7-C8-C9 170°; C7 on C8 equatorial; C13 on C12 equatorial; O17 on C18 axial | 0.058
3: O4-C5-N6-C7 12°; C5-N6-C7-C8 -131°; N6-C7-C8-C9 -174°; C7 on C8 equatorial; C13 on C12 equatorial; O17 on C18 axial | 0.064
4: O4-C5-N6-C7 18°; C5-N6-C7-C8 -176°; N6-C7-C8-C9 56°; C7 on C8 equatorial; C13 on C12 equatorial; O17 on C18 axial; hydrogen bond N6-H···O17 2.02 Å | 0.069